## Calculated proton affinities (isolated molecules, 298.15 K, machine-learned potential, ±0.4 kcal/mol)

### COC(=O)COCBr

| ion formed | atom | proton affinity (kcal/mol) |
| --- | --- | --- |
| COC(=[OH+])COCBr | O | 198.2 |
| COC(=O)C[OH+]CBr | O | 187.7 |
| C[OH+]C(=O)COCBr | O | 181.0 |

### COC(=O)COCCO

| ion formed | atom | proton affinity (kcal/mol) |
| --- | --- | --- |
| COC(=[OH+])COCCO | O | 213.7 |
| COC(=O)C[OH+]CCO | O | 202.1 |

### COC(=O)COCCl

| ion formed | atom | proton affinity (kcal/mol) |
| --- | --- | --- |
| COC(=[OH+])COCCl | O | 199.2 |
| C[OH+]C(=O)COCCl | O | 181.0 |

### COC(=O)COCN

| ion formed | atom | proton affinity (kcal/mol) |
| --- | --- | --- |
| COC(=O)COC[NH3+] | N | 225.2 |

### COC(=O)COCS

| ion formed | atom | proton affinity (kcal/mol) |
| --- | --- | --- |
| COC(=[OH+])COCS | O | 202.0 |
| COC(=O)C[OH+]CS | O | 195.4 |
| COC(=O)COC[SH2+] | S | 193.9 |
| C[OH+]C(=O)COCS | O | 182.5 |

### COCB(O)O

| ion formed | atom | proton affinity (kcal/mol) |
| --- | --- | --- |
| C[OH+]CB(O)O | O | 197.2 |

### COCC#N

| ion formed | atom | proton affinity (kcal/mol) |
| --- | --- | --- |
| COCC#[NH+] | N | 184.1 |
| C[OH+]CC#N | O | 173.8 |

### COCC(=O)O

| ion formed | atom | proton affinity (kcal/mol) |
| --- | --- | --- |
| COCC(O)=[OH+] | O | 196.3 |
| C[OH+]CC(=O)O | O | 193.0 |
| COCC(=O)[OH2+] | O | 176.0 |

### COCC(C)C

| ion formed | atom | proton affinity (kcal/mol) |
| --- | --- | --- |
| C[OH+]CC(C)C | O | 196.0 |

### COCC=O

| ion formed | atom | proton affinity (kcal/mol) |
| --- | --- | --- |
| COCC=[OH+] | O | 192.5 |
| C[OH+]CC=O | O | 192.1 |

### COCCN

| ion formed | atom | proton affinity (kcal/mol) |
| --- | --- | --- |
| COCC[NH3+] | N | 222.6 |

### COCCOCOC

| ion formed | atom | proton affinity (kcal/mol) |
| --- | --- | --- |
| COCCOC[OH+]C | O | 214.3 |
| COCOCC[OH+]C | O | 213.7 |
| COCC[OH+]COC | O | 203.5 |